Conformers (calculated, gas phase, atoms numbered as in the SMILES, hydrogens last, machine-learned potential, ±0.4 kJ/mol):

**C=C/C=C(\O)CCCO**

conformer: shape | energy above the lowest (kJ/mol)
1: C1-C2-C3-C4 -180°; C3-C4-O5-H14 -173°; C3-C4-C6-C7 104°; C4-C6-C7-C8 50°; C6-C7-C8-O9 49°; hydrogen bond O5-H···O9 1.92 Å | 0.0
2: C1-C2-C3-C4 180°; C3-C4-O5-H14 0°; C3-C4-C6-C7 116°; C4-C6-C7-C8 -62°; C6-C7-C8-O9 -61° | 8.8
3: C1-C2-C3-C4 178°; C3-C4-O5-H14 -2°; C3-C4-C6-C7 -119°; C4-C6-C7-C8 51°; C6-C7-C8-O9 56° | 9.0
4: C1-C2-C3-C4 -179°; C3-C4-O5-H14 1°; C3-C4-C6-C7 -113°; C4-C6-C7-C8 65°; C6-C7-C8-O9 59° | 10.6
5: C1-C2-C3-C4 -179°; C3-C4-O5-H14 -172°; C3-C4-C6-C7 -111°; C4-C6-C7-C8 63°; C6-C7-C8-O9 61° | 12.5

**C=C/C=C(/O)CCCl**

1: C1-C2-C3-C4 179°; C3-C4-O5-H13 1°; C3-C4-C6-C7 -103°; C4-C6-C7-Cl8 -178° | 0.0
2: C1-C2-C3-C4 180°; C3-C4-O5-H13 160°; C3-C4-C6-C7 -106°; C4-C6-C7-Cl8 -69° | 4.4
3: C1-C2-C3-C4 178°; C3-C4-O5-H13 3°; C3-C4-C6-C7 -77°; C4-C6-C7-Cl8 -62° | 7.0
4: C1-C2-C3-C4 179°; C3-C4-O5-H13 -166°; C3-C4-C6-C7 -94°; C4-C6-C7-Cl8 -176° | 8.2
5: C1-C2-C3-C4 -179°; C3-C4-O5-H13 -161°; C3-C4-C6-C7 -108°; C4-C6-C7-Cl8 70° | 12.0

**C=C/C=C(\O)CCCl**

1: C1-C2-C3-C4 -177°; C3-C4-O5-H13 5°; C3-C4-C6-C7 -120°; C4-C6-C7-Cl8 65° | 0.0
2: C1-C2-C3-C4 180°; C3-C4-O5-H13 0°; C3-C4-C6-C7 -116°; C4-C6-C7-Cl8 -180° | 0.4
3: C1-C2-C3-C4 180°; C3-C4-O5-H13 166°; C3-C4-C6-C7 -114°; C4-C6-C7-Cl8 -73° | 0.5
4: C1-C2-C3-C4 -40°; C3-C4-O5-H13 -4°; C3-C4-C6-C7 -122°; C4-C6-C7-Cl8 66° | 3.0
5: C1-C2-C3-C4 -40°; C3-C4-O5-H13 -5°; C3-C4-C6-C7 -118°; C4-C6-C7-Cl8 -180° | 3.5